# Acidities, computed (gas phase, 298.15 K, ±0.5 kcal/mol)

## CN(C)c1ccncc1O

ion formed	atom	deprotonation enthalpy (kcal/mol)
CN(C)c1ccncc1[O-]	O	344.4

## CN(C)c1ccncc1S(C)(=O)=O

ion formed	atom	deprotonation enthalpy (kcal/mol)
[CH2-]S(=O)(=O)c1cnccc1N(C)C	C	361.4

## CN(C)c1cnccc1C(=O)O

ion formed	atom	deprotonation enthalpy (kcal/mol)
CN(C)c1cnccc1C(=O)[O-]	O	336.3

## CN(C)c1cnccc1C(N)=O

ion formed	atom	deprotonation enthalpy (kcal/mol)
CN(C)c1cnccc1C([NH-])=O	N	351.8

## CN(C)c1cnccc1CO

ion formed	atom	deprotonation enthalpy (kcal/mol)
CN(C)c1cnccc1C[O-]	O	365.3